Computed bonds broken and formed (gas phase, 298.15 K, bond dissociation enthalpies in kcal/mol, from a machine-learned potential, ±0.5 kcal/mol)

O=NCCCCl + F (hydrogen fluoride) → O=NCCCF + Cl (hydrogen chloride); broken C-Cl in O=NCCCCl 84.7, F-H in F (hydrogen fluoride) 136.3; formed C-F in O=NCCCF 113.0, Cl-H in Cl (hydrogen chloride) 103.0; ΔH 221.0 - 216.0 = 5.0 kcal/mol

FCN=CCC1CC1 + C (methane) → CC=NCF + CC1CC1 (methylcyclopropane); broken C-C in FCN=CCC1CC1 90.1, C-H in C (methane) 104.7; formed C-C in CC=NCF 94.0, C-H in CC1CC1 (methylcyclopropane) 98.5; ΔH 194.8 - 192.5 = 2.3 kcal/mol

CC(C)CCCC=O + C (methane) → CC(C)(C)CCCC=O + [H][H] (hydrogen); broken C-H in CC(C)CCCC=O 96.8, C-H in C (methane) 104.7; formed C-C in CC(C)(C)CCCC=O 86.9, H-H in [H][H] (hydrogen) 104.1; ΔH 201.5 - 191.0 = 10.5 kcal/mol

CSc1cnncn1 + [H][H] (hydrogen) → CS (methanethiol) + c1cnncn1; broken S-C in CSc1cnncn1 84.3, H-H in [H][H] (hydrogen) 104.1; formed S-H in CS (methanethiol) 86.1, C-H in c1cnncn1 105.3; ΔH 188.4 - 191.4 = -3.0 kcal/mol

NC(C[N+](=O)[O-])C(F)F + CCl (chloromethane) → CC(F)F + NC(Cl)C[N+](=O)[O-]; broken C-C in NC(C[N+](=O)[O-])C(F)F 84.9, C-Cl in CCl (chloromethane) 83.6; formed C-C in CC(F)F 97.1, C-Cl in NC(Cl)C[N+](=O)[O-] 77.0; ΔH 168.5 - 174.1 = -5.6 kcal/mol

COC(=O)C(Br)CO + O (water) → COO (methyl hydroperoxide) + O=CC(Br)CO; broken O-C in COC(=O)C(Br)CO 102.3, O-H in O (water) 118.6; formed O-O in COO (methyl hydroperoxide) 44.1, C-H in O=CC(Br)CO 92.6; ΔH 220.9 - 136.7 = 84.2 kcal/mol